Computed enthalpies of homolysis (isolated molecules, 298.15 K, from a machine-learned potential, ±0.6 kcal/mol)

**C(CC1CC1)=NCc1ccccc1**

| bond | radicals formed | enthalpy of homolysis (kcal/mol) |
| --- | --- | --- |
| C-N | [N]=CCC1CC1 + [CH2]c1ccccc1 | 62.1 |
| C-H | [CH](N=CCC1CC1)c1ccccc1 + [H] | 77.6 |
| C-H | [CH](C=NCc1ccccc1)C1CC1 + [H] | 86.7 |
| C-C | [CH2]C=NCc1ccccc1 + [CH]1CC1 | 87.5 |
| C-C | [CH]=NCc1ccccc1 + [CH2]C1CC1 | 87.6 |
| C-C | [CH2]N=CCC1CC1 + [c]1ccccc1 | 90.6 |
| C-H | [C](CC1CC1)=NCc1ccccc1 + [H] | 96.8 |
| C-H | C(C[C]1CC1)=NCc1ccccc1 + [H] | 106.7 |
| C-H | [CH]1CC1CC=NCc1ccccc1 + [H] | 108.8 |
| C-H | [c]1cccc(CN=CCC2CC2)c1 + [H] | 112.4 |
| C-H | [c]1ccccc1CN=CCC1CC1 + [H] | 112.5 |
| C-H | [c]1ccc(CN=CCC2CC2)cc1 + [H] | 112.8 |

**C(CCc1ccccc1)=NCC1CC1**

| bond | radicals formed | enthalpy of homolysis (kcal/mol) |
| --- | --- | --- |
| C-C | [CH2]C=NCC1CC1 + [CH2]c1ccccc1 | 66.9 |
| C-N | [N]=CCCc1ccccc1 + [CH2]C1CC1 | 72.8 |
| C-H | [CH](N=CCCc1ccccc1)C1CC1 + [H] | 85.0 |
| C-H | [CH](CC=NCC1CC1)c1ccccc1 + [H] | 87.6 |
| C-C | [CH2]N=CCCc1ccccc1 + [CH]1CC1 | 87.7 |
| C-H | [CH](C=NCC1CC1)Cc1ccccc1 + [H] | 88.5 |
| C-C | [CH]=NCC1CC1 + [CH2]Cc1ccccc1 | 90.8 |
| C-H | [C](CCc1ccccc1)=NCC1CC1 + [H] | 96.5 |
| C-C | [CH2]CC=NCC1CC1 + [c]1ccccc1 | 103.2 |
| C-H | C(CCc1ccccc1)=NC[C]1CC1 + [H] | 107.3 |
| C-H | [CH]1CC1CN=CCCc1ccccc1 + [H] | 108.6 |
| C-H | [c]1ccccc1CCC=NCC1CC1 + [H] | 112.4 |
| C-H | [c]1cccc(CCC=NCC2CC2)c1 + [H] | 112.5 |
| C-H | [c]1ccc(CCC=NCC2CC2)cc1 + [H] | 112.8 |

**C(CCc1ccccc1)=NCCc1ccccc1**

| bond | radicals formed | enthalpy of homolysis (kcal/mol) |
| --- | --- | --- |
| C-C | [CH2]C=NCCc1ccccc1 + [CH2]c1ccccc1 | 69.2 |
| C-C | [CH2]N=CCCc1ccccc1 + [CH2]c1ccccc1 | 70.0 |
| C-N | [N]=CCCc1ccccc1 + [CH2]Cc1ccccc1 | 79.4 |
| C-H | [CH](C=NCCc1ccccc1)Cc1ccccc1 + [H] | 88.4 |
| C-H | [CH](Cc1ccccc1)N=CCCc1ccccc1 + [H] | 89.2 |
| C-H | [CH](CC=NCCc1ccccc1)c1ccccc1 + [H] | 89.5 |
| C-H | [CH](CN=CCCc1ccccc1)c1ccccc1 + [H] | 91.0 |
| C-C | [CH]=NCCc1ccccc1 + [CH2]Cc1ccccc1 | 94.1 |
| C-H | [C](CCc1ccccc1)=NCCc1ccccc1 + [H] | 97.1 |
| C-C | [CH2]CC=NCCc1ccccc1 + [c]1ccccc1 | 105.2 |
| C-C | [CH2]CN=CCCc1ccccc1 + [c]1ccccc1 | 106.6 |
| C-H | [c]1ccccc1CCC=NCCc1ccccc1 + [H] | 112.0 |
| C-H | [c]1cccc(CCC=NCCc2ccccc2)c1 + [H] | 112.3 |
| C-H | [c]1cccc(CCN=CCCc2ccccc2)c1 + [H] | 112.6 |
| C-H | [c]1ccc(CCN=CCCc2ccccc2)cc1 + [H] | 112.6 |
| C-H | [c]1ccc(CCC=NCCc2ccccc2)cc1 + [H] | 112.9 |
| C-H | [c]1ccccc1CCN=CCCc1ccccc1 + [H] | 113.6 |

**C(Cc1ccccc1)=NCc1ccccc1**

| bond | radicals formed | enthalpy of homolysis (kcal/mol) |
| --- | --- | --- |
| C-N | [N]=CCc1ccccc1 + [CH2]c1ccccc1 | 63.1 |
| C-C | [CH]=NCc1ccccc1 + [CH2]c1ccccc1 | 79.0 |
| C-H | [CH](N=CCc1ccccc1)c1ccccc1 + [H] | 80.0 |
| C-H | [CH](C=NCc1ccccc1)c1ccccc1 + [H] | 81.3 |
| C-C | [CH2]N=CCc1ccccc1 + [c]1ccccc1 | 91.2 |
| C-C | [CH2]C=NCc1ccccc1 + [c]1ccccc1 | 92.4 |
| C-H | [C](Cc1ccccc1)=NCc1ccccc1 + [H] | 97.4 |
| C-H | [c]1cccc(CC=NCc2ccccc2)c1 + [H] | 112.5 |
| C-H | [c]1cccc(CN=CCc2ccccc2)c1 + [H] | 112.6 |
| C-H | [c]1ccccc1CC=NCc1ccccc1 + [H] | 112.6 |
| C-H | [c]1ccccc1CN=CCc1ccccc1 + [H] | 112.8 |
| C-H | [c]1ccc(CN=CCc2ccccc2)cc1 + [H] | 112.8 |
| C-H | [c]1ccc(CC=NCc2ccccc2)cc1 + [H] | 112.9 |